Proton affinities, computed (isolated molecules, 298.15 K, ±0.5 kcal/mol):

CSC1CCN(CO)C(=O)C1

ion formed: atom, proton affinity (kcal/mol)
CSC1CCN(CO)C(=[OH+])C1: O, 218.1
C[SH+]C1CCN(CO)C(=O)C1: S, 197.7

CSC1CCN(Cc2ccccc2)C(=O)C1

CSC1CCN(Cc2ccccc2)C(=[OH+])C1: O, 222.2
C[SH+]C1CCN(Cc2ccccc2)C(=O)C1: S, 200.5

CSC1CCN(O)C(=O)C1

CSC1CCN(O)C(=[OH+])C1: O, 214.8
C[SH+]C1CCN(O)C(=O)C1: S, 196.1

CSC1CCN(SC)C(=O)C1

CSC1CCN(SC)C(=[OH+])C1: O, 222.4
CSN1CCC([SH+]C)CC1=O: S, 198.1

CSC1CCN([N+](=O)[O-])C(=O)C1

CSC1CCN([N+](=O)[O-])C(=[OH+])C1: O, 207.9
C[SH+]C1CCN([N+](=O)[O-])C(=O)C1: S, 191.3

CSC1CCNC(=O)C1

CSC1CCNC(=[OH+])C1: O, 218.5
C[SH+]C1CCNC(=O)C1: S, 198.2